Bond lengths and angles of Cc1ccc(/N=C/C=C\C2CC2)cc1, calculated (gas phase, atoms numbered as in the SMILES, hydrogens last)

bond: length (Å)
C1-C2: 1.503
C2:C3: 1.392
C3:C4: 1.392
C4:C5: 1.395
C5-N6: 1.409
N6=C7: 1.281
C7-C8: 1.459
C8=C9: 1.346
C9-C10: 1.463
C10-C11: 1.515
C11-C12: 1.492
C5:C13: 1.397
C13:C14: 1.386
C14:C2: 1.397
C12-C10: 1.515

angle: value (degrees)
C1-C2-C3: 121.3
C1-C2-C14: 120.7
C3-C2-C14: 118.0
C2-C3-C4: 121.3
C3-C4-C5: 120.2
C4-C5-N6: 123.0
C4-C5-C13: 118.9
N6-C5-C13: 118.1
C5-N6-C7: 117.8
N6-C7-C8: 124.6
C7-C8-C9: 128.0
C8-C9-C10: 128.1
C9-C10-C11: 117.6
C9-C10-C12: 117.5